Calculated geometry (gas phase, Å, at the energy minimum):

N[C@@]12NCC[C@@H]1CC[C@H]2C=O, C8H14N2O

25
C8H14N2O
H 2.129 -1.290 1.570
C 1.719 -0.305 1.344
C 1.201 -0.256 -0.097
H 2.493 0.438 1.536
N -0.607 -1.868 -0.660
C -0.313 -0.628 0.038
H 1.693 -0.996 -0.727
H 2.116 1.258 -1.397
C -2.421 0.301 -1.005
C 0.445 -0.088 2.168
H -0.457 -1.817 1.636
N -0.604 -0.828 1.458
H -0.409 -1.779 -1.648
H 1.283 1.904 0.011
H -0.072 0.628 -2.417
H -0.345 2.250 -1.801
O -2.768 0.394 -2.160
C 1.243 1.128 -0.759
H -1.174 1.314 0.347
C -0.084 1.234 -1.508
H -3.124 -0.072 -0.239
C -1.052 0.635 -0.503
H 0.519 -0.428 3.198
H -1.590 -2.101 -0.576
H 0.179 0.972 2.189

Rotational constants (GHz): 1.901, 0.947, 0.799

N[C@@]12NCC[C@H]1CC[C@H]2C=O, C8H14N2O

25
C8H14N2O
H -1.512 1.455 0.952
H 0.096 -2.700 1.264
H 1.529 -0.133 1.803
H 1.934 1.729 -0.201
C 1.336 -0.889 1.046
H -0.015 2.032 0.653
H -2.791 -1.857 1.415
C 1.713 0.960 -0.943
H -1.101 -1.781 -0.543
C -0.009 -1.619 1.346
O -3.162 -0.027 0.687
H 2.639 0.732 -1.464
H 1.044 -1.045 -1.055
H -0.344 -1.398 2.359
C -2.433 -0.979 0.846
H 0.856 1.182 -2.954
C 0.596 1.424 -1.925
C 1.056 -0.250 -0.303
H 2.175 -1.581 1.023
C -1.042 -1.087 0.302
H 0.454 2.505 -1.868
N -0.634 0.674 -1.541
N -0.536 1.194 0.877
H -1.456 1.260 -1.589
C -0.393 0.201 -0.190

Rotational constants (GHz): 1.768, 1.062, 0.793

C=C[C@@H](O/C=C/C(C)(C)C)C(F)(F)F, C10H15F3O

29
C10H15F3O
H 2.406 0.562 3.485
C -1.667 -1.143 -2.540
C 1.204 -1.668 2.487
H 3.467 -0.539 1.498
C -2.267 1.251 -2.852
H -0.295 0.445 -2.708
F -1.723 -1.344 -3.864
F -2.849 -1.464 -2.027
H -2.699 2.345 -1.111
H -0.837 0.012 1.617
H 2.079 -1.879 3.105
H 0.658 0.813 3.534
H 1.104 -2.462 1.747
H 1.651 1.756 2.418
C -1.278 0.304 -2.243
C 0.082 -0.022 1.040
C 2.579 -0.326 0.902
H 2.727 0.637 0.412
C 1.349 -0.306 1.803
H 0.323 -1.690 3.129
C -2.882 2.209 -2.166
C -0.001 0.185 -0.269
H 2.497 -1.098 0.137
C 1.526 0.774 2.875
H -2.454 1.113 -3.908
O -1.205 0.496 -0.858
H 0.847 0.159 -0.941
F -0.763 -1.994 -2.046
H -3.580 2.870 -2.656

Rotational constants (GHz): 1.168, 0.333, 0.292

Nc1cncc2conc12, C6H5N3O

15
C6H5N3O
C -1.180 0.430 -0.211
H 2.356 -1.163 -1.085
C 0.790 -0.087 1.581
C -1.376 0.643 1.185
N -0.423 0.388 2.033
H 2.930 -1.201 0.496
N 0.112 -0.218 -1.979
N 2.356 -0.725 -0.179
C 0.076 -0.053 -0.670
H -2.315 1.016 1.574
C -1.902 0.542 -1.368
H 1.522 -0.272 2.357
H -2.905 0.856 -1.599
C 1.115 -0.320 0.271
O -1.156 0.165 -2.407

Rotational constants (GHz): 2.264, 1.546, 0.919

O=C(Nc1cc[nH]c1)c1c[nH]nn1, C7H7N5O

20
C7H7N5O
H 2.475 1.086 0.234
N -2.051 -1.893 0.192
H 2.806 3.437 -0.617
C 0.778 3.489 -1.181
H 0.748 4.485 -1.583
N -1.737 -3.806 1.050
H -1.232 2.646 -1.389
O 1.386 -0.980 0.770
C 1.707 1.686 -0.212
C -0.534 -3.207 1.141
H 0.338 -3.665 1.566
N -2.652 -3.008 0.476
N 1.925 2.964 -0.662
H -1.287 0.169 -0.418
N -0.310 0.223 -0.175
C -0.209 2.541 -1.070
C -0.748 -1.973 0.584
C 0.224 -0.872 0.409
H -2.009 -4.727 1.342
C 0.383 1.404 -0.458

Rotational constants (GHz): 2.929, 0.382, 0.338